Heart of single atoms of Cl, Na and O, Na6Cl6O7, calculated:

Start (Å):
O -0.14 2.21 0.12
Cl 3.00 5.47 0.01
O 5.09 5.35 -0.00
Na 6.87 3.92 0.02
Cl 7.30 1.64 0.05
O 6.66 -0.28 -0.09
Na 5.33 -2.08 0.06
Cl 3.61 -3.73 0.01
O 2.06 -5.12 0.02
Na 0.49 -6.93 -0.10
Cl -1.87 -5.18 -0.04
O -3.65 -3.69 0.10
Na -5.26 -2.12 0.10
Cl -6.79 -0.30 0.01
O -7.41 1.81 0.04
Na -6.66 3.92 -0.10
Cl -5.09 5.18 0.02
O -3.02 5.42 -0.06
Na -1.04 4.37 0.06

Relaxed: Na6Cl6O7
Energy released: 17.5 eV, ±2%

---

Ladder of single atoms of C and O, C9O8:

Start (Å):
C 0.05 -0.02 0.00
C 0.02 1.48 0.03
C 0.07 2.91 -0.03
C 0.06 4.38 -0.08
C 0.08 5.83 0.01
C -0.03 7.20 0.03
C -0.02 8.63 0.11
O 3.06 -0.09 0.05
O 3.01 1.48 -0.03
O 3.06 2.94 0.09
O 3.05 4.29 0.03
O 3.07 5.79 -0.03
O 2.99 7.17 -0.07
O 3.16 8.71 0.03
C 1.41 1.64 -0.05
O 1.52 4.63 -0.06
C 1.60 7.34 -0.06

Relaxed: C9O5, O2 (oxygen) and O
Energy released: 782 kcal/mol, ±2%

Heated to 2200 K, 1.5 ps at each temperature: C8O4, CO, O2 (oxygen) and O

---

Spiral of single atoms of H, Na and O, Na14H4O11:

Start (Å):
Na (-0.53, 0.81, 0.01); Na (-1.59, -0.00, 0.06); Na (-1.24, -1.57, -0.05); O (0.06, -2.25, 0.00); Na (1.74, -1.92, 0.09); O (2.77, -0.89, -0.03); O (2.92, 0.72, -0.01); Na (2.50, 2.21, -0.04); Na (1.46, 3.21, -0.00); H (0.04, 3.69, 0.07); Na (-1.56, 3.74, -0.03); O (-2.97, 2.97, -0.05); Na (-3.85, 1.83, 0.00); Na (-4.53, 0.37, -0.07); O (-4.53, -1.26, -0.01); O (-4.02, -2.66, -0.10); Na (-3.06, -3.93, -0.03); O (-1.79, -4.69, -0.08); Na (-0.26, -5.22, -0.12); O (1.35, -5.25, -0.01); H (2.76, -4.73, -0.04); O (4.15, -3.80, 0.07); O (5.21, -2.68, 0.06); Na (5.88, -1.23, -0.00); Na (6.07, 0.21, -0.18); Na (5.93, 1.65, -0.00); H (5.26, 3.27, -0.03); O (4.59, 4.53, -0.05); H (3.38, 5.74, 0.06)

Relaxed: Na14H4O11
Energy released: 7124 kJ/mol, ±2%

Heated to 2200 K, 1.5 ps at each temperature: Na13H2O10, H2O and Na

---

Stick-man of single atoms of Mg and O, Mg9O10:

Start (Å):
O (2.17, 0.05, 0.02); Mg (1.01, 1.91, 0.04); O (-1.10, 2.00, -0.08); Mg (-2.20, -0.03, -0.04); O (-1.04, -1.95, 0.04); Mg (1.19, -1.89, -0.03); O (0.00, -4.43, -0.06); Mg (0.08, -6.66, -0.04); O (0.00, -8.94, 0.03); Mg (-5.20, -4.50, 0.06); O (-3.14, -4.51, 0.03); Mg (3.30, -4.19, 0.09); O (5.12, -3.85, 0.04); Mg (-3.78, -14.90, 0.04); O (-2.70, -13.14, -0.01); Mg (-1.63, -11.51, -0.02); O (1.60, -11.49, 0.10); Mg (2.58, -13.20, -0.03); O (3.68, -14.87, 0.05)

Relaxed: Mg9O10
Energy released: 2906 kJ/mol, ±2%

Relaxed positions (Å):
O 1.26 -1.94 1.43
Mg -0.10 -1.21 0.48
O -1.21 -2.62 0.21
Mg -2.09 -4.24 -0.06
O -0.87 -5.29 1.04
Mg 0.23 -3.66 1.28
O 1.89 -4.65 1.42
Mg 1.03 -6.25 1.16
O 0.14 -7.98 1.65
Mg -1.46 -7.09 0.98
O 0.38 -7.79 0.11
Mg 2.86 -3.01 1.56
O 4.66 -2.47 1.61
Mg -3.44 -6.59 -1.15
O -2.43 -7.96 -0.39
Mg -0.88 -8.96 -0.96
O -0.50 -10.18 -2.22
Mg -0.00 -11.44 -3.36
O 0.47 -12.77 -4.58